## Effects of one substituent, calculated (isolated molecules, 298.15 K, from a machine-learned potential, ±2 kJ/mol)

### Bond dissociation enthalpy

| substituent | molecule | product | bond dissociation enthalpy (kJ/mol) |
| --- | --- | --- | --- |
| methylsulfonyl | CS(=O)(=O)c1ccc2ccc(Cl)nc2c1 | CS(=O)(=O)c1c[c]c2ccc(Cl)nc2c1 + [H] | 474.5 |
| dimethylamino | CN(C)c1ccc2ccc(Cl)nc2c1 | CN(C)c1c[c]c2ccc(Cl)nc2c1 + [H] | 471.7 |
| cyano | N#Cc1ccc2ccc(Cl)nc2c1 | N#Cc1c[c]c2ccc(Cl)nc2c1 + [H] | 475.6 |
| carboxy | O=C(O)c1ccc2ccc(Cl)nc2c1 | O=C(O)c1c[c]c2ccc(Cl)nc2c1 + [H] | 474.5 |
| hydroxymethyl | OCc1ccc2ccc(Cl)nc2c1 | OCc1c[c]c2ccc(Cl)nc2c1 + [H] | 472.7 |
| aminomethyl | NCc1ccc2ccc(Cl)nc2c1 | NCc1c[c]c2ccc(Cl)nc2c1 + [H] | 472.0 |
| mercapto | Sc1ccc2ccc(Cl)nc2c1 | Sc1c[c]c2ccc(Cl)nc2c1 + [H] | 473.5 |
| formyl | O=Cc1ccc2ccc(Cl)nc2c1 | O=Cc1c[c]c2ccc(Cl)nc2c1 + [H] | 473.4 |

### Deprotonation enthalpy

| substituent | molecule | product | deprotonation enthalpy (kJ/mol) |
| --- | --- | --- | --- |
| methoxycarbonyl | COC(=O)CNC(=O)C(N)Cl | COC(=O)[CH-]NC(=O)C(N)Cl | 1480.8 |
| nitro | NC(Cl)C(=O)NC[N+](=O)[O-] | NC(Cl)C(=O)N[CH-][N+](=O)[O-] | 1417.8 |
| acetyl | CC(=O)CNC(=O)C(N)Cl | CC(=O)[CH-]NC(=O)C(N)Cl | 1452.9 |
| cyano | N#CCNC(=O)C(N)Cl | N#C[CH-]NC(=O)C(N)Cl | 1488.2 |
| carboxy | NC(Cl)C(=O)NCC(=O)O | NC(Cl)C(=O)N[CH-]C(=O)O | 1467.5 |
| formyl | NC(Cl)C(=O)NCC=O | NC(Cl)C(=O)N[CH-]C=O | 1441.3 |
| carbamoyl | NC(=O)CNC(=O)C(N)Cl | NC(=O)[CH-]NC(=O)C(N)Cl | 1490.8 |
| methylsulfonyl | CS(=O)(=O)CNC(=O)C(N)Cl | CS(=O)(=O)[CH-]NC(=O)C(N)Cl | 1485.4 |

| substituent | molecule | product | deprotonation enthalpy (kJ/mol) |
| --- | --- | --- | --- |
| methylsulfonyl | CSCC#CCS(C)(=O)=O | CSCC#C[CH-]S(C)(=O)=O | 1454.8 |
| carboxy | CSCC#CCC(=O)O | CSCC#C[CH-]C(=O)O | 1454.5 |
| cyano | CSCC#CCC#N | CSCC#C[CH-]C#N | 1449.3 |
| nitro | CSCC#CC[N+](=O)[O-] | CSCC#C[CH-][N+](=O)[O-] | 1411.5 |
| carbamoyl | CSCC#CCC(N)=O | CSCC#C[CH-]C(N)=O | 1476.6 |
| methoxycarbonyl | COC(=O)CC#CCSC | COC(=O)[CH-]C#CCSC | 1465.3 |
| formyl | CSCC#CCC=O | CSCC#C[CH-]C=O | 1436.2 |